Calculated positions (Å), relaxed molecules. Atoms in the order of the SMILES, hydrogens last

Positions:
C1 -1.11 0.69 -1.03
C2 -0.13 0.11 -0.06
C3 -0.02 0.56 1.20
C4 0.87 0.09 2.21
N5 1.54 -0.22 3.10
C6 0.70 -1.01 -0.61
F7 1.56 -1.53 0.25
F8 -0.09 -2.00 -1.04
F9 1.40 -0.58 -1.67
H10 -0.59 1.09 -1.90
H11 -1.80 -0.07 -1.38
H12 -1.68 1.49 -0.57
H13 -0.66 1.38 1.51

SMILES: C/C(=C/C#N)C(F)(F)F

Positions:
C1 -0.46 -2.61 -1.08
C2 0.68 -2.36 -0.44
C3 1.07 -3.08 0.82
C4 1.65 -1.33 -0.95
C5 1.78 -0.12 -0.02
C6 2.83 0.85 -0.51
O7 3.45 0.73 -1.54
C8 0.47 0.63 0.14
C9 -0.21 0.65 1.35
C10 -1.42 1.33 1.48
C11 -1.98 2.00 0.39
C12 -3.30 2.71 0.52
C13 -1.28 1.99 -0.82
C14 -0.08 1.32 -0.94
H15 -1.16 -3.35 -0.71
H16 -0.73 -2.07 -1.98
H17 0.33 -3.84 1.07
H18 2.04 -3.57 0.70
H19 1.15 -2.40 1.66
H20 1.35 -0.98 -1.93
H21 2.65 -1.77 -1.06
H22 2.10 -0.43 0.98
H23 2.99 1.73 0.15
H24 0.20 0.13 2.21
H25 -1.94 1.33 2.43
H26 -3.46 3.06 1.53
H27 -4.12 2.03 0.27
H28 -3.36 3.56 -0.16
H29 -1.69 2.52 -1.67
H30 0.45 1.33 -1.89

SMILES: C=C(C)C[C@@H](C=O)c1ccc(C)cc1

Positions:
N1 3.77 0.76 -2.36
C2 2.61 0.19 -1.82
C3 1.38 0.35 -2.46
C4 0.22 -0.16 -1.89
C5 0.25 -0.84 -0.68
C6 -1.02 -1.36 -0.06
C7 -1.87 -0.27 0.57
O8 -3.07 -0.89 1.01
C9 -1.16 0.38 1.77
O10 -1.15 -0.49 2.87
C11 -1.79 1.70 2.17
F12 -3.14 1.57 2.33
F13 -1.60 2.62 1.19
C14 1.48 -0.99 -0.04
C15 2.65 -0.48 -0.60
H16 4.62 0.30 -2.07
H17 3.75 0.88 -3.35
H18 1.34 0.87 -3.41
H19 -0.72 -0.04 -2.42
H20 -0.79 -2.10 0.71
H21 -1.64 -1.86 -0.81
H22 -2.08 0.51 -0.17
H23 -3.69 -0.20 1.27
H24 -0.13 0.60 1.50
H25 -1.97 -1.00 2.82
H26 -1.38 2.09 3.10
H27 1.53 -1.51 0.91
H28 3.59 -0.61 -0.08

SMILES: Nc1ccc(C[C@@H](O)[C@H](O)C(F)F)cc1

Positions:
O1 -0.09 -2.19 -2.41
C2 0.69 -1.75 -1.61
O3 1.53 -2.50 -0.88
C4 0.85 -0.27 -1.33
O5 0.00 0.46 -2.16
C6 0.61 0.01 0.13
C7 -0.36 0.82 0.55
C8 -0.50 1.03 2.00
O9 0.16 0.60 2.89
N10 -1.68 1.97 2.39
O11 -2.43 2.32 1.49
O12 -1.77 2.26 3.56
H13 1.37 -3.42 -1.11
H14 1.90 -0.02 -1.54
H15 -0.49 -0.18 -2.69
H16 1.27 -0.47 0.84
H17 -1.04 1.33 -0.12

SMILES: O=C(O)[C@@H](O)/C=C/C(=O)[N+](=O)[O-]